Calculated reaction energies (gas phase, 298.15 K, ±3 kJ/mol):

reaction: type | reaction enthalpy (kJ/mol)
- CSCC(=O)C=CCCN + water, O ⇌ CSCC(O)(O)C=CCCN: hydration of the carbonyl group | -19.4
- CSCC(=O)C=CCCN + hydrogen, [H][H] ⇌ CSCC(O)C=CCCN: hydrogenation of the C=O bond | -52.0
- c1ccc(OC2C3CC32)cc1 + hydrogen, [H][H] ⇌ CC1CC1Oc1ccccc1: opening of the three-membered ring with hydrogen | -197.0
- c1ccc(OC2C3CC32)cc1 + chlorine, ClCl ⇌ ClC1C2C(Oc3ccccc3)C12 + hydrogen chloride, Cl: chlorination of a saturated carbon | -127.7
- NCn1cnnn1 + chlorine, ClCl ⇌ NCn1nnnc1Cl + hydrogen chloride, Cl: chlorination of the aromatic ring | -105.8
- NCn1cnnn1 + nitric acid, O[N+](=O)[O-] ⇌ NCn1nnnc1[N+](=O)[O-] + water, O: nitration of the aromatic ring with nitric acid | -78.6
- CC(=O)CNC(=O)NCO + methylamine, CN ⇌ CN=C(C)CNC(=O)NCO + water, O: imine formation with methylamine | 0.6
- CC(=O)CNC(=O)NCO + hydrogen, [H][H] ⇌ CC(O)CNC(=O)NCO: hydrogenation of the C=O bond | -57.3
- N=C(Cc1ccco1)c1ccc([N+](=O)[O-])cc1 + methane, C ⇌ Cc1ccc([N+](=O)[O-])cc1 + N=CCc1ccco1: exchange of groups with methane | 33.7
- N=C(Cc1ccco1)c1ccc([N+](=O)[O-])cc1 + chlorine, ClCl ⇌ N=C(Cc1cc(Cl)co1)c1ccc([N+](=O)[O-])cc1 + hydrogen chloride, Cl: chlorination of the aromatic ring | -104.2
- NC(=O)c1cccc(S(=O)(=O)NCCl)c1 + chlorine, ClCl ⇌ NC(=O)c1cccc(S(=O)(=O)NCCl)c1Cl + hydrogen chloride, Cl: chlorination of the aromatic ring | -98.1
- NC(=O)c1cccc(S(=O)(=O)NCCl)c1 + methane, C ⇌ Cc1cccc(S(=O)(=O)NCCl)c1 + formamide, NC=O: exchange of groups with methane | 31.5
- O=CC1CCOCC1 + methylamine, CN ⇌ CN=CC1CCOCC1 + water, O: imine formation with methylamine | -21.4
- O=CC1CCOCC1 + methanol, CO ⇌ COC(O)C1CCOCC1: addition of methanol to the carbonyl group | -49.8
- CCC(N)C(=O)O + methanol, CO ⇌ CCC(N)C(=O)OC + water, O: esterification with methanol | -20.8
- CCC(N)C(=O)O + chlorine, ClCl ⇌ NC(CCCl)C(=O)O + hydrogen chloride, Cl: chlorination of a saturated carbon | -118.7
- SCCCc1ccccc1 + chlorine, ClCl ⇌ SC(Cl)CCc1ccccc1 + hydrogen chloride, Cl: chlorination of a saturated carbon | -121.9
- SCCCc1ccccc1 + nitric acid, O[N+](=O)[O-] ⇌ O=[N+]([O-])c1cccc(CCCS)c1 + water, O: nitration of the aromatic ring with nitric acid | -129.6
- C#Cc1cc(N)ccc1SC + chlorine, ClCl ⇌ C#Cc1c(SC)ccc(N)c1Cl + hydrogen chloride, Cl: chlorination of the aromatic ring | -122.0
- C#Cc1cc(N)ccc1SC + hydrogen peroxide, OO ⇌ C#Cc1cc(N)ccc1S(C)=O + water, O: oxidation of the sulfur atom with hydrogen peroxide | -218.9
- CC(=O)Oc1nc2ccc(C=O)cc2[nH]1 + nitric acid, O[N+](=O)[O-] ⇌ CC(=O)Oc1nc2ccc(C=O)c([N+](=O)[O-])c2[nH]1 + water, O: nitration of the aromatic ring with nitric acid | -104.4
- CC(=O)Oc1nc2ccc(C=O)cc2[nH]1 + hydroxylamine, NO ⇌ CC(=O)Oc1nc2ccc(C=NO)cc2[nH]1 + water, O: oxime formation | -48.2
- O=CCOC(=O)c1ccccc1 + water, O ⇌ O=C(OCC(O)O)c1ccccc1: hydration of the carbonyl group | -41.5
- O=CCOC(=O)c1ccccc1 + chlorine, ClCl ⇌ O=CCOC(=O)c1ccc(Cl)cc1 + hydrogen chloride, Cl: chlorination of the aromatic ring | -122.1